Bonds broken and formed (calculated, isolated molecules, 298.15 K, bond dissociation enthalpies in kJ/mol, machine-learned potential, ±3 kJ/mol)

C=CC(C)CC(C=C)c1ccc(C#N)cc1 + methane (C) → C=CC(C)CC(C=C)c1ccc(C)cc1 + hydrogen cyanide (C#N); broken C-C in C=CC(C)CC(C=C)c1ccc(C#N)cc1 562.6, C-H in methane (C) 438.0; formed C-C in C=CC(C)CC(C=C)c1ccc(C)cc1 432.4, C-H in hydrogen cyanide (C#N) 528.3; ΔH 1000.6 - 960.7 = 39.9 kJ/mol